Enthalpies of isomers (calculated, isolated molecules, 298.15 K, ±0.5 kcal/mol)

**C12H21F3N2O3S**

| isomer | enthalpy above the lowest of these (kcal/mol) |
| --- | --- |
| CCN[C@@]1(CO)CCS[C@@H](C(F)(F)F)[C@H](O)[C@@H]1NC(C)=O | 0.0 |
| CCN[C@@]1(CO)CCS[C@@H](C(F)(F)F)[C@@H](O)[C@H]1NC(C)=O | 1.0 |
| CCN[C@@]1(CO)CCS[C@@H](C(F)(F)F)[C@H](O)[C@H]1NC(C)=O | 1.2 |

**C5H10BNO3**

| isomer | enthalpy above the lowest of these (kcal/mol) |
| --- | --- |
| N#C[C@@H](CCO)CB(O)O | 0.0 |
| NCCC(=O)/C=C\B(O)O | 8.1 |
| C=C(N)CO/C=C\B(O)O | 20.9 |

**C9H9NOS**

| isomer | enthalpy above the lowest of these (kcal/mol) |
| --- | --- |
| OCCc1ccc2cnsc2c1 | 0.0 |
| C=Cc1cc(S)cc(C(C)=O)n1 | 8.6 |
| COc1cc(C#N)ccc1SC | 14.5 |
| C[S@@](=O)c1cccc(CC#N)c1 | 21.6 |
| CCc1cc(-c2cccs2)no1 | 30.3 |
| CCc1cc(-c2cccs2)on1 | 30.3 |